Computed geometry (gas phase, Å, at the energy minimum)

29
C7H14BNO5S
O 2.45 -1.93 2.98
S 0.65 -0.82 -1.70
C 2.19 -1.51 -1.17
O 0.94 0.12 -2.76
C -2.27 0.54 0.40
H -2.90 1.40 0.61
H 0.82 0.88 -0.14
C -1.38 0.17 1.58
C 0.92 -0.83 1.84
H -2.92 -0.31 0.17
H -0.65 -1.65 0.67
H 2.01 -2.21 -0.37
H 0.28 1.90 -2.52
C 0.04 0.13 -0.33
H -0.94 1.08 2.02
N 1.34 -2.00 2.13
O -1.81 3.28 -0.58
H 1.41 0.05 2.24
B -1.08 2.31 -1.19
H -1.67 0.28 -1.66
C -0.26 -0.67 0.95
H 2.64 -2.85 3.15
H 2.85 -0.70 -0.86
O -0.26 -1.90 -1.96
H -1.89 -0.37 2.38
H 2.59 -2.01 -2.05
C -1.30 0.80 -0.77
H -1.60 4.15 -0.93
O -0.16 2.66 -2.12
SMILES: CS(=O)(=O)[C@@H]1[C@@H](/C=N/O)CC[C@H]1B(O)O

29
C7H14BNO5S
H 0.20 -3.12 0.75
H 3.01 -2.33 -2.13
O 3.16 -0.34 -0.80
H 0.37 0.67 -0.91
H 0.32 3.58 1.64
H -0.33 -2.52 -0.81
H 0.29 3.19 -0.11
H -2.25 -1.25 -1.58
H -2.27 -2.09 0.71
H -1.89 0.57 0.76
O 2.23 -2.35 -1.58
C -1.33 -1.55 0.85
C -1.99 -0.27 -1.18
H -2.24 2.55 -2.04
N -2.29 0.69 -1.95
C 0.15 0.19 0.04
O 0.21 0.92 2.56
H 3.04 0.37 -0.15
H -1.12 2.79 0.92
O 2.13 1.50 1.10
C -0.12 -2.23 0.22
H 1.36 -1.11 1.27
C -0.04 2.89 0.88
C -1.35 -0.18 0.18
H -1.17 -1.42 1.92
O -1.93 1.93 -1.38
S 0.71 1.34 1.28
C 0.95 -1.14 0.25
B 2.18 -1.27 -0.74
SMILES: CS(=O)(=O)[C@@H]1[C@@H](/C=N\O)CC[C@H]1B(O)O

26
C8H12ClFO2S2
C 0.06 1.16 -1.88
H 2.33 -1.77 -0.64
H 0.04 -3.11 0.88
H -0.14 -0.99 2.12
O 0.37 2.10 1.94
C 0.52 -1.02 1.25
H -1.22 -0.49 0.03
Cl -1.67 1.32 -2.31
C 0.91 -2.45 0.84
C -0.14 -0.42 -0.01
H -2.57 2.16 0.03
H 1.68 -2.87 1.48
H 1.43 -3.19 -1.18
H 1.41 -0.45 1.51
H -2.18 1.12 1.45
C 0.30 -1.35 -1.17
H 0.55 2.05 -2.27
S -0.30 2.31 0.68
H 1.36 1.10 -0.22
C 0.28 0.99 -0.38
S 0.81 -0.32 -2.57
O -0.11 3.54 -0.04
F -0.79 -2.13 -1.54
C 1.36 -2.27 -0.61
H -2.29 2.89 1.65
C -2.02 2.08 0.97
SMILES: CS(=O)(=O)[C@@H]1[C@H](Cl)S[C@@]2(F)CCC[C@@H]12

26
C8H12ClFO2S2
H -0.83 -1.67 1.25
H 0.81 0.03 -3.15
H -1.92 0.43 -0.13
C 1.02 -1.05 2.28
C 1.08 0.49 2.45
C 0.18 -1.34 1.00
H 0.63 -2.10 0.36
C -0.02 0.96 1.52
C 0.13 0.03 0.33
O -1.83 -1.67 -1.61
H 0.56 -1.52 3.14
O -1.97 0.38 -3.01
H 1.10 0.25 -0.12
H 2.03 0.90 2.12
C -0.67 2.02 -0.79
H 2.02 -1.46 2.18
H 0.06 -1.53 -3.62
C -0.95 0.52 -0.62
H 0.90 -1.40 -2.06
S -1.25 -0.45 -2.09
S -0.14 2.62 0.86
C 0.31 -0.87 -2.79
F -1.23 0.65 2.16
Cl 0.62 2.37 -2.00
H 0.90 0.81 3.48
H -1.54 2.57 -1.13
SMILES: CS(=O)(=O)[C@@H]1[C@H](Cl)S[C@]2(F)CCC[C@@H]12